Calculated positions (Å), relaxed molecules. Atoms in no particular order

Positions:
C1 -1.793 -0.196 -0.491
H2 -0.400 1.428 -0.699
O3 -2.550 -1.525 -2.288
C4 2.510 0.378 1.990
H5 3.518 0.761 2.076
H6 -1.980 -1.049 0.161
F7 0.303 -1.123 1.256
O8 -0.612 -0.446 -2.583
O9 1.481 1.375 2.066
C10 1.714 0.727 0.818
H11 0.948 -0.668 -0.589
C12 0.607 -0.149 0.307
H13 -2.326 -1.800 -3.186
C14 -1.556 -0.712 -1.882
H15 -2.720 0.377 -0.516
H16 2.287 -0.538 2.517
H17 2.155 1.365 0.058
H18 -0.939 1.143 0.956
C19 -0.646 0.653 0.028

Bonds of each atom but hydrogen, with their lengths:
C1: H6 1.090, C14 1.502, H15 1.090, C19 1.518
O3: H13 0.966, C14 1.347
C4: H5 1.082, O9 1.435, C10 1.459, H16 1.080
F7: C12 1.393
O8: C14 1.206
O9: C4 1.435, C10 1.425
C10: C4 1.459, O9 1.425, C12 1.501, H17 1.086
C12: F7 1.393, C10 1.501, H11 1.090, C19 1.514
C14: C1 1.502, O3 1.347, O8 1.206
C19: C1 1.518, H2 1.091, C12 1.514, H18 1.090

Double bond: O8=C14

SMILES: O=C(O)CC[C@H](F)[C@@H]1CO1

Atoms in the order of the SMILES: O8, C14, O3, C1, C19, C12, F7, C10, C4, O9


Positions:
N1 0.991 -0.325 -1.234
H2 1.193 -1.793 -2.751
C3 0.465 -1.290 -2.133
N4 -0.760 0.539 0.136
C5 -0.533 1.946 -0.171
H6 -2.438 0.912 1.307
C7 -1.491 0.382 1.384
H8 2.058 1.143 0.718
H9 -1.606 -0.369 -1.087
H10 2.632 0.065 2.833
H11 -0.040 2.477 0.651
H12 0.078 2.019 -1.067
H13 -1.493 2.423 -0.360
H14 1.359 -1.238 2.520
H15 0.161 -1.269 0.461
O16 -1.911 -1.062 -1.724
H17 1.996 -0.367 -1.221
C18 1.543 0.243 1.036
C19 1.861 -0.337 2.191
C20 -0.825 -1.589 -2.336
H21 -1.074 -2.336 -3.074
H22 -0.939 0.776 2.246
H23 -1.699 -0.675 1.554
C24 0.472 -0.274 0.119

Bonds of each atom but hydrogen, with their lengths:
N1: C3 1.420, H17 1.006, C24 1.450
C3: N1 1.420, H2 1.079, C20 1.340
N4: C5 1.458, C7 1.455, C24 1.476
C5: N4 1.458, H11 1.096, H12 1.087, H13 1.089
C7: N4 1.455, H6 1.088, H22 1.097, H23 1.091
O16: H9 0.989, C20 1.353
C18: H8 1.085, C19 1.331, C24 1.502
C19: H10 1.081, H14 1.083, C18 1.331
C20: C3 1.340, O16 1.353, H21 1.079
C24: N1 1.450, N4 1.476, H15 1.097, C18 1.502

Double bonds: C3=C20, C18=C19

SMILES: C=C[C@H](N/C=C\O)N(C)C

Atoms in the order of the SMILES: C19, C18, C24, N1, C3, C20, O16, N4, C7, C5


Positions:
P1 2.507 -0.560 0.373
H2 1.300 1.229 -0.801
H3 -0.947 -1.999 -1.924
N4 0.096 -0.440 -1.028
H5 -0.743 1.101 0.083
H6 -5.254 1.152 0.461
C7 -0.890 0.077 -0.245
H8 0.812 -2.054 -2.115
C9 0.005 -1.827 -1.422
C10 -4.463 0.587 -0.029
H11 3.610 1.627 0.123
H12 4.437 0.351 -0.798
H13 1.921 0.009 -1.916
H14 2.357 0.050 2.709
H15 1.583 1.295 1.706
S16 -3.132 0.382 1.164
H17 0.080 -2.506 -0.567
H18 -4.830 -0.395 -0.326
H19 4.638 0.443 0.949
H20 0.758 -0.240 2.032
C21 1.726 0.221 1.838
H22 -4.066 1.131 -0.882
O23 -2.539 1.733 1.346
C24 3.926 0.583 0.137
C25 1.416 0.154 -0.958
C26 -2.027 -0.535 0.138
H27 -2.282 -1.568 -0.051

Bonds of each atom but hydrogen, with their lengths:
P1: C21 1.835, C24 1.837, C25 1.863
N4: C7 1.361, C9 1.445, C25 1.449
C7: N4 1.361, H5 1.085, C26 1.347
C9: H3 1.090, N4 1.445, H8 1.088, H17 1.094
C10: H6 1.089, S16 1.799, H18 1.090, H22 1.087
S16: C10 1.799, O23 1.487, C26 1.765
C21: P1 1.835, H14 1.089, H15 1.091, H20 1.090
O23: S16 1.487
C24: P1 1.837, H11 1.091, H12 1.090, H19 1.089
C25: P1 1.863, H2 1.093, N4 1.449, H13 1.093
C26: C7 1.347, S16 1.765, H27 1.081

Double bonds: C7=C26, S16=O23

SMILES: CN(/C=C/[S@](C)=O)CP(C)C

Atoms in the order of the SMILES: C9, N4, C7, C26, S16, C10, O23, C25, P1, C24, C21